Electron affinities of radicals, calculated (isolated molecules, 298.15 K, ±0.02 eV):

radical	anion	electron affinity (eV)
CCOC(=O)[C](O)F	CCOC(=O)[C-](O)F	1.324
NC(=O)[CH]NC(=O)CS	NC(=O)[CH-]NC(=O)CS	1.785
NC(=O)CNC(=O)[CH]S	NC(=O)CNC(=O)[CH-]S	2.325
NC(=O)CNC(=O)C[S]	NC(=O)CNC(=O)C[S-]	2.939
CCOC(=O)C([O])F	CCOC(=O)C([O-])F	3.269
[NH]C(=O)CNC(=O)CS	[NH-]C(=O)CNC(=O)CS	3.548
NC(=O)C[N]C(=O)CS	NC(=O)C[N-]C(=O)CS	3.601